Relaxed molecules: computed positions (Å); atoms in no particular order

atom x y z
H1 -1.719 -1.854 0.719
H2 0.826 -3.370 0.037
H3 0.221 -3.377 2.365
F4 0.568 3.287 -2.581
F5 1.236 3.137 -0.538
H6 -0.473 -0.989 -1.333
C7 0.265 2.807 -1.393
C8 -0.493 -0.488 -0.373
H9 -0.198 1.404 0.568
F10 -0.847 3.406 -0.960
C11 -0.211 0.807 -0.332
Si12 0.591 -2.519 1.221
O13 0.117 1.476 -1.507
C14 -0.789 -1.296 0.849
H15 1.830 -1.786 1.538
H16 -0.924 -0.647 1.717

Bonds of each atom but hydrogen, with their lengths:
F4: C7 1.317
F5: C7 1.335
C7: F4 1.317, F5 1.335, F10 1.335, O13 1.344
C8: H6 1.083, C11 1.326, C14 1.495
F10: C7 1.335
C11: C8 1.326, H9 1.080, O13 1.391
Si12: H2 1.477, H3 1.477, C14 1.881, H15 1.474
O13: C7 1.344, C11 1.391
C14: H1 1.092, C8 1.495, Si12 1.881, H16 1.092

Double bond: C8=C11

SMILES: FC(F)(F)O/C=C/C[SiH3]

Atoms in the order of the SMILES: F5, C7, F10, F4, O13, C11, C8, C14, Si12

---

atom x y z
C1 0.663 0.836 -1.785
H2 -1.569 -0.007 2.139
H3 -0.187 1.935 0.913
F4 1.714 0.397 -2.471
C5 -0.626 -0.102 1.608
F6 -0.439 0.424 -2.417
C7 -0.434 0.956 0.514
O8 1.206 -1.978 -0.771
H9 0.188 -0.039 2.335
C10 0.558 -1.148 -0.198
H11 -0.248 -2.285 1.478
H12 -1.344 1.046 -0.077
Cl13 -2.014 -1.811 0.001
F14 0.676 2.176 -1.845
H15 1.668 0.648 0.050
C16 -0.500 -1.422 0.873
C17 0.689 0.376 -0.349

Bonds of each atom but hydrogen, with their lengths:
C1: F4 1.330, F6 1.336, F14 1.341, C17 1.508
F4: C1 1.330
C5: H2 1.086, C7 1.534, H9 1.093, C16 1.516
F6: C1 1.336
C7: H3 1.086, C5 1.534, H12 1.089, C17 1.530
O8: C10 1.199
C10: O8 1.199, C16 1.530, C17 1.537
Cl13: C16 1.790
F14: C1 1.341
C16: C5 1.516, C10 1.530, H11 1.084, Cl13 1.790
C17: C1 1.508, C7 1.530, C10 1.537, H15 1.092

Double bond: O8=C10

SMILES: O=C1[C@@H](C(F)(F)F)CC[C@H]1Cl

Atoms in the order of the SMILES: O8, C10, C17, C1, F14, F6, F4, C7, C5, C16, Cl13

---

atom x y z
C1 -0.268 -0.895 0.865
C2 2.696 -2.046 0.969
C3 -1.389 0.781 -0.606
H4 -2.955 2.209 -0.890
H5 3.049 -1.834 -0.043
C6 1.037 -0.113 0.871
H7 2.212 0.584 3.192
H8 3.425 -0.809 3.280
O9 -1.095 1.801 -3.209
O10 -0.398 -1.936 1.477
C11 2.149 -0.805 1.604
H12 -2.306 -0.966 0.141
O13 -3.313 1.905 -3.514
C14 -2.209 1.683 -2.775
H15 -3.386 0.586 -1.380
H16 -3.007 2.166 -4.392
H17 1.324 0.069 -0.169
C18 -1.413 -0.355 0.096
H19 -0.488 1.379 -0.657
H20 1.921 -2.808 0.896
H21 0.836 0.865 1.314
C22 2.621 -0.316 2.751
C23 -2.567 1.302 -1.362
H24 3.527 -2.447 1.544

Bonds of each atom but hydrogen, with their lengths:
C1: C6 1.521, O10 1.215, C18 1.481
C2: H5 1.093, C11 1.498, H20 1.089, H24 1.087
C3: C18 1.336, H19 1.083, C23 1.494
C6: C1 1.521, C11 1.501, H17 1.094, H21 1.092
O9: C14 1.201
O10: C1 1.215
C11: C2 1.498, C6 1.501, C22 1.333
O13: C14 1.347, H16 0.966
C14: O9 1.201, O13 1.347, C23 1.507
C18: C1 1.481, C3 1.336, H12 1.083
C22: H7 1.082, H8 1.081, C11 1.333
C23: C3 1.494, H4 1.094, C14 1.507, H15 1.088

Double bonds: C1=O10, C3=C18, O9=C14, C11=C22

SMILES: C=C(C)CC(=O)/C=C/CC(=O)O

Atoms in the order of the SMILES: C22, C11, C2, C6, C1, O10, C18, C3, C23, C14, O9, O13

---

atom x y z
C1 0.060 0.477 -0.426
H2 -2.197 -0.511 0.668
C3 -1.527 1.295 -2.119
H4 -0.688 1.732 -2.645
H5 0.847 0.954 -1.016
C6 3.689 -1.405 1.870
H7 1.639 -1.637 2.504
C8 -2.386 0.030 -0.249
C9 2.198 -1.431 1.589
H10 3.797 0.392 2.520
C11 -2.816 1.434 -2.620
C12 -3.669 0.170 -0.749
C13 -3.886 0.871 -1.936
O14 2.376 0.884 0.994
H15 1.937 -2.220 0.881
H16 4.234 -1.193 0.946
O17 4.025 -0.472 2.875
C18 -1.305 0.595 -0.934
H19 -4.889 0.975 -2.324
H20 -4.505 -0.266 -0.221
H21 -2.984 1.977 -3.540
N22 0.343 -0.147 0.653
C23 1.697 -0.121 1.044
H24 4.010 -2.380 2.231

Bonds of each atom but hydrogen, with their lengths:
C1: H5 1.093, C18 1.461, N22 1.278
C3: H4 1.082, C11 1.390, C18 1.394
C6: C9 1.517, H16 1.094, O17 1.412, H24 1.088
C8: H2 1.081, C12 1.384, C18 1.399
C9: C6 1.517, H7 1.092, H15 1.092, C23 1.505
C11: C3 1.390, C13 1.389, H21 1.081
C12: C8 1.384, C13 1.396, H20 1.081
C13: C11 1.389, C12 1.396, H19 1.080
O14: C23 1.214
O17: C6 1.412, H10 0.962
C18: C1 1.461, C3 1.394, C8 1.399
N22: C1 1.278, C23 1.410
C23: C9 1.505, O14 1.214, N22 1.410

Double bonds: C1=N22, O14=C23
Aromatic bonds: C3:C11, C3:C18, C8:C12, C8:C18, C11:C13, C12:C13

SMILES: O=C(CCO)/N=C/c1ccccc1

Atoms in the order of the SMILES: O14, C23, C9, C6, O17, N22, C1, C18, C3, C11, C13, C12, C8